**Deprotonation enthalpies of CC(C)C1CCCC(C=O)C1 (computed, isolated molecules, 298.15 K, machine-learned potential, ±0.5 kcal/mol)**

| ion formed | atom | deprotonation enthalpy (kcal/mol) |
| --- | --- | --- |
| CC(C)C1CCC[C-](C=O)C1 | C | 362.5 |